Enthalpies of isomers, calculated (gas phase, 298.15 K, from a machine-learned potential, ±1.9 kJ/mol)

C8H13F2NOS

| isomer | ΔH relative to the lowest isomer listed (kJ/mol) |
| --- | --- |
| CC(=O)NC[C@H](C)[C@@H]1SCC1(F)F | 0 |
| O[C@H]([C@@H]1S[C@H]1C(F)F)[C@H]1CCCN1 | 96 |

C5H6O3S

| isomer | ΔH relative to the lowest isomer listed (kJ/mol) |
| --- | --- |
| O=COC(=O)[C@H]1CCS1 | 0 |
| CS(=O)(=O)c1ccoc1 | 72 |
| 2-methylsulfonylfuran, CS(=O)(=O)c1ccco1 | 82 |

C6H10N2O2

| isomer | ΔH relative to the lowest isomer listed (kJ/mol) |
| --- | --- |
| CC(=O)NC/C=N/CC=O | 0 |
| COc1cc(CCO)[nH]n1 | 50 |
| C=C/C=N/OC(=O)CCN | 148 |